Acidities, calculated (isolated molecules, 298.15 K, from a machine-learned potential, ±0.5 kcal/mol)

O=C1C=CC(=O)C(C(=O)O)=C1

ion formed: atom | deprotonation enthalpy (kcal/mol)
O=C1C=CC(=O)C(C(=O)[O-])=C1: O | 332.6

CC(=O)CNC(=O)c1cccc(OC(C)=O)c1

CC(=O)C[N-]C(=O)c1cccc(OC(C)=O)c1: N | 343.4
CC(=O)[CH-]NC(=O)c1cccc(OC(C)=O)c1: C | 348.1
[CH2-]C(=O)CNC(=O)c1cccc(OC(C)=O)c1: C | 352.3
[CH2-]C(=O)Oc1cccc(C(=O)NCC(C)=O)c1: C | 354.4

CSc1ccc(C(=O)O)nn1

CSc1ccc(C(=O)[O-])nn1: O | 339.0

O=[N+]([O-])C1CCCC([N+](=O)[O-])O1

O=[N+]([O-])[C-]1CCCC([N+](=O)[O-])O1: C | 348.4

CSC=CCS(C)=O

CSC=C[CH-]S(C)=O: C | 355.1
[CH2-]S(=O)CC=CSC: C | 372.7